# Computed vibrations (gas phase, harmonic)

## CC(C)(C)[C@@]1(CCCc2cnccn2)CCCNCC1, C17H29N3

Harmonic vibrations (cm^-1): 19, 26, 32, 81, 99, 115, 137, 159, 183, 231, 244, 247, 262, 282, 294, 308, 321, 331, 341, 363, 367, 379, 386, 389, 413, 422, 452, 458, 505, 515, 532, 564, 609, 646, 677, 749, 766, 781, 797, 829, 830, 853, 866, 879, 900, 919, 946, 949, 956, 960, 964, 990, 990, 1004, 1015, 1031, 1036, 1043, 1050, 1073, 1080, 1090, 1099, 1109, 1147, 1155, 1188, 1197, 1202, 1216, 1232, 1243, 1248, 1253, 1262, 1273, 1274, 1292, 1310, 1324, 1338, 1349, 1360, 1373, 1376, 1382, 1388, 1395, 1404, 1407, 1413, 1432, 1434, 1437, 1477, 1481, 1484, 1487, 1489, 1490, 1494, 1496, 1502, 1505, 1507, 1511, 1512, 1518, 1522, 1527, 1579, 1624, 2920, 2999, 3018, 3020, 3031, 3034, 3036, 3038, 3038, 3044, 3048, 3061, 3062, 3070, 3072, 3083, 3087, 3099, 3102, 3104, 3107, 3117, 3121, 3123, 3124, 3169, 3173, 3193, 3535
Zero-point energy: 1166.9 kJ/mol
Entropy at 298.15 K (vibrations below 60 cm^-1 counted as 60): 587.4 J/(mol K)
Rotational constants (GHz): 0.491, 0.210, 0.185

## CO/C(Cc1ccc(C#N)cc1)=N\CCCO, C13H16N2O2

Harmonic vibrations (cm^-1): 6, 27, 43, 48, 80, 96, 107, 124, 147, 190, 206, 224, 250, 270, 326, 347, 377, 407, 417, 449, 465, 498, 548, 554, 608, 619, 658, 689, 715, 769, 809, 826, 852, 858, 867, 890, 924, 962, 979, 996, 1002, 1041, 1095, 1113, 1128, 1130, 1136, 1176, 1180, 1199, 1216, 1218, 1225, 1230, 1252, 1298, 1302, 1309, 1333, 1368, 1382, 1397, 1400, 1446, 1473, 1477, 1480, 1486, 1492, 1514, 1515, 1524, 1547, 1612, 1660, 1732, 2282, 2973, 3012, 3036, 3043, 3063, 3067, 3086, 3089, 3118, 3123, 3165, 3179, 3186, 3209, 3210, 3692
Zero-point energy: 716.9 kJ/mol
Entropy at 298.15 K (vibrations below 60 cm^-1 counted as 60): 556.2 J/(mol K)
Rotational constants (GHz): 0.790, 0.219, 0.190